Conformers (computed, isolated molecules, atoms numbered as in the SMILES, hydrogens last, ±0.004 eV)

N#CCCC(=O)C(=O)Cc1ccncc1

conformer: shape | energy above the lowest (eV)
1: C2-C3-C4-C5 -179°; C3-C4-C5-O6 0°; C4-C5-C7-O8 12°; C5-C7-C9-C10 77°; C7-C9-C10-C11 77° | 0.000
2: C2-C3-C4-C5 -64°; C3-C4-C5-O6 -15°; C4-C5-C7-O8 34°; C5-C7-C9-C10 75°; C7-C9-C10-C11 -82° | 0.004
3: C2-C3-C4-C5 -70°; C3-C4-C5-O6 -9°; C4-C5-C7-O8 -7°; C5-C7-C9-C10 -79°; C7-C9-C10-C11 -77° | 0.009
4: C2-C3-C4-C5 180°; C3-C4-C5-O6 0°; C4-C5-C7-O8 0°; C5-C7-C9-C10 -180°; C7-C9-C10-C11 90° | 0.047

C#C[C@@H]1c2nnc(C=C)cc2C[C@@H](C#Cc2ncno2)[C@@H]1C(C)C

1: N6-C7-C8-C9 179°; C13-C21-C22-C23 -177° | 0.000
2: N6-C7-C8-C9 179°; C13-C21-C22-C23 60° | 0.004
3: N6-C7-C8-C9 -1°; C13-C21-C22-C23 -178° | 0.009
4: N6-C7-C8-C9 0°; C13-C21-C22-C23 -179° | 0.029
5: N6-C7-C8-C9 -177°; C13-C21-C22-C23 -179° | 0.030